Geometry, computed (gas phase, Å, at the energy minimum)

21
C11H7N3
C -2.641 -1.329 -0.545
C 1.831 2.373 0.856
C -3.584 -0.367 -0.268
C 1.060 -1.499 -0.447
H 3.936 1.901 0.774
C -0.221 -1.896 -0.630
H -0.454 -2.895 -0.971
N -3.278 0.876 0.158
C 1.368 -0.172 0.002
C -1.299 -0.987 -0.374
N -2.024 1.217 0.325
H 3.508 -0.434 -0.009
H -4.642 -0.557 -0.377
H 1.990 3.389 1.197
C -1.041 0.325 0.071
C 0.336 0.752 0.267
C 2.695 0.252 0.188
C 2.933 1.535 0.618
H -2.927 -2.315 -0.885
N 0.573 2.010 0.691
H 1.881 -2.178 -0.639
SMILES: c1cnc2c(c1)ccc1ccnnc12

15
C5H7BrO2
H 1.189 -0.867 -1.361
O 1.162 -2.572 1.454
O 1.635 1.454 -0.054
Br -1.224 1.252 1.978
C 0.530 -1.769 0.906
C 0.628 1.166 -0.999
H 1.227 1.438 0.817
H -1.877 -1.111 1.595
C -1.451 -0.405 0.893
H -0.467 -0.489 -1.820
H -2.189 -0.125 0.149
C -0.199 -0.874 0.263
H 1.014 1.476 -1.969
H -0.274 1.749 -0.797
C 0.296 -0.323 -1.054
SMILES: O=C=C(CBr)CCO